Proton affinities, calculated (isolated molecules, 298.15 K, machine-learned potential, ±0.5 kcal/mol)

CS(=O)(=O)c1ccc(S)[nH]1:

ion formed: atom | proton affinity (kcal/mol)
CS(=O)(=[OH+])c1ccc(S)[nH]1: O | 196.1
CS(=O)(=O)c1ccc([SH2+])[nH]1: S | 178.2

O=C(CB(O)O)OCc1ccc(Cl)cc1:

OB(O)CC(=[OH+])OCc1ccc(Cl)cc1: O | 206.7
O=C(CB(O)O)[OH+]Cc1ccc(Cl)cc1: O | 191.9
O=C(CB(O)[OH2+])OCc1ccc(Cl)cc1: O | 181.0

O=C(NC1CCC2OCCCCC2NO1)c1ncsn1:

O=C(NC1CCC2OCCCCC2[NH2+]O1)c1ncsn1: N | 231.2
[OH+]=C(NC1CCC2OCCCCC2NO1)c1ncsn1: O | 223.0
O=C(NC1CCC2OCCCCC2NO1)c1nsc[nH+]1: N | 212.6
O=C(NC1CCC2OCCCCC2NO1)c1ncs[nH+]1: N | 208.0
O=C(NC1CCC2[OH+]CCCCC2NO1)c1ncsn1: O | 200.2

CC(=O)CC#CCC(C)C:

CC(=[OH+])CC#CCC(C)C: O | 204.3

O=Cc1nnno1:

O=Cc1[nH+]nno1: N | 181.9
O=Cc1n[nH+]no1: N | 172.8
[OH+]=Cc1nnno1: O | 162.9
O=Cc1nn[nH+]o1: N | 162.3

C#Cc1ccc(Br)nn1:

C#Cc1ccc(Br)n[nH+]1: N | 215.8
C#Cc1ccc(Br)[nH+]n1: N | 214.3

O=[N+]([O-])CCCCCCO:

O=[N+]([O-])CCCCCC[OH2+]: O | 204.4